Geometry (computed, isolated molecules, Å, at the energy minimum)

62
C21H38N2O
H 1.174 -1.289 -2.553
H -0.096 3.710 -2.684
H -3.337 -3.037 -2.010
H -0.001 -3.087 2.199
H 1.753 -4.181 0.362
H -0.501 -4.399 1.134
H 2.099 3.597 2.424
C -0.760 -2.800 -1.057
C 0.609 1.796 -2.613
H -0.815 -1.430 0.574
C 3.220 0.498 -0.271
H -1.789 2.781 -1.321
H -4.438 -1.852 -0.149
H -2.871 -3.674 0.506
H -0.779 3.862 -0.362
C 1.709 3.040 3.279
H -2.827 -2.377 1.695
C -0.773 2.926 -0.927
H -2.292 2.395 1.007
C 1.173 1.075 1.779
H -1.248 3.092 3.125
H 2.560 1.872 -2.126
C 1.023 1.608 0.350
C 0.780 -2.843 -1.095
H -1.110 -3.829 -1.226
C -3.013 -2.021 -1.763
H 1.812 -2.476 0.782
H 0.824 1.995 -3.663
H -0.187 1.046 -2.578
H -1.192 -0.869 -1.881
H 0.327 1.471 3.701
H -1.288 -2.169 -3.064
H 2.531 -1.673 -1.493
H -0.799 0.837 -0.464
H 0.646 0.120 1.844
H 3.295 -0.213 0.548
H -1.567 0.974 1.729
H 2.544 2.525 3.754
C -1.510 -1.904 -2.027
C -0.128 -3.371 1.154
C 1.444 -1.546 -1.526
N 1.802 1.207 -2.046
H 2.218 0.867 2.009
C 0.634 2.058 2.831
C 1.182 -3.254 0.349
N 0.221 3.052 -1.987
C 1.760 0.705 -0.678
C -1.335 1.945 1.283
H 1.308 3.765 3.989
H -3.127 -0.686 -0.079
H 3.658 1.443 0.050
O 1.035 -0.516 -0.642
C -1.097 -2.474 0.396
C -0.481 1.762 0.018
H -3.566 -1.346 -2.419
H 1.109 -3.596 -1.815
H 3.796 0.121 -1.114
H -0.277 3.732 1.818
C -3.364 -1.732 -0.303
C -0.597 2.802 2.299
C -2.582 -2.628 0.660
H 1.503 2.590 0.286
SMILES: C[C@H]1CC[C@H]2CNCN[C@](C)(OC[C@H]3CC[C@@H]4CCCC[C@H]43)[C@@H]2C1

62
C21H38N2O
H 5.402 -0.316 0.359
C 5.160 -0.604 1.383
C -2.648 -0.209 -4.801
C -1.225 1.326 -1.019
H -4.203 -2.830 -3.164
C -3.012 -0.450 -0.593
H -3.310 0.575 -4.422
C 1.157 2.460 0.129
N -0.558 1.807 1.714
C 1.836 -1.481 3.167
C 0.421 1.288 0.762
H -0.028 -0.546 2.790
H 1.507 -2.321 2.549
H 1.140 -0.697 0.727
O -0.324 0.569 -0.222
H -2.910 0.976 -2.232
H -0.831 2.699 3.535
H 3.356 -1.633 0.868
H 1.866 2.892 0.830
H -3.528 -2.593 -0.630
H 3.107 0.698 0.165
C -2.708 -1.925 -0.900
H -1.740 2.062 -0.398
C -0.049 2.660 2.764
C -1.347 -0.230 -4.004
H -0.673 1.856 -1.804
H -1.831 -2.828 -2.686
H -2.438 0.037 -5.843
C -2.220 0.366 -1.642
H -2.717 -0.181 0.420
H 5.499 0.198 2.043
C -2.400 -1.939 -2.397
H -0.563 -0.890 -2.123
C 1.368 0.178 1.344
H 5.730 -1.501 1.627
C 2.871 0.419 1.194
C 3.667 -0.835 1.553
H -4.285 -1.536 -5.287
N 1.234 2.207 3.279
H -1.821 -2.238 -0.346
H 3.188 1.247 1.835
H -4.080 -0.251 -0.684
H -2.728 -2.333 -5.127
H 1.696 2.122 -0.754
H 2.165 0.723 4.348
C -3.365 -1.551 -4.701
H -0.654 -0.921 -4.494
H 0.444 3.227 -0.169
H -1.065 1.028 2.109
H 0.427 0.746 4.607
C 1.022 -0.240 2.781
H 3.717 -0.532 3.671
C -3.670 -1.880 -3.245
C 3.336 -1.284 2.972
H -4.341 -1.112 -2.846
H 1.582 2.869 3.960
H 1.620 -1.751 4.204
C 1.210 0.866 3.842
C -1.543 -0.676 -2.558
H 3.863 -2.212 3.202
H 0.096 3.672 2.383
H -0.870 0.753 -4.027
SMILES: C[C@H]1CC[C@H]2CNCN[C@](C)(OC[C@@H]3CC[C@H]4CCCC[C@H]43)[C@H]2C1

49
C15H27N5O2
C 0.602 -0.115 0.535
H -3.730 -2.430 -0.126
C -2.558 -4.074 -1.804
N -1.709 3.398 0.894
C 0.011 1.283 0.277
H -2.446 -0.254 -0.549
C -0.639 -3.269 -0.910
H 2.289 -1.146 1.261
C 0.287 -2.444 -0.085
O -2.900 -0.940 -1.064
H -1.568 -5.594 -2.880
H -0.042 2.929 -1.081
H 0.617 -4.776 -1.962
H -3.195 2.004 0.528
C 3.056 0.070 -0.288
H -0.045 -2.490 0.963
H 3.470 0.875 2.218
C 1.839 2.229 1.776
N -2.771 -2.124 -0.237
H 0.080 -0.442 1.452
O -1.423 1.102 0.217
H 0.593 0.348 -2.275
C -0.332 -4.327 -1.728
H 0.273 1.761 -3.045
H 4.052 -0.279 -0.016
H 3.151 1.117 -0.574
H 2.720 -0.492 -1.158
H -2.246 1.749 2.003
N -1.500 -4.814 -2.256
H -0.351 3.974 2.401
C -0.337 3.514 1.410
H -3.567 -4.281 -2.113
H -0.598 -0.837 -0.936
H 1.935 0.449 2.954
C 2.104 -0.134 0.888
C 2.394 0.833 2.039
C -2.057 -3.111 -0.961
H 1.529 2.166 -0.963
H 1.293 -2.867 -0.125
H 2.356 2.704 0.940
H 0.233 4.181 0.761
H -0.097 1.621 2.354
N 0.075 1.216 -2.218
H -1.769 3.735 -0.055
C -2.198 2.058 0.957
C 0.343 2.150 1.501
C 0.457 1.961 -1.027
H 2.008 2.867 2.647
N 0.310 -1.052 -0.543
SMILES: C[C@H]1CC[C@H]2CNCO[C@]2(CN)[C@H]1NCc1c[nH]cc1NO

49
C15H27N5O2
H -3.156 0.879 -0.928
C 3.432 -0.403 0.598
H -0.768 4.156 -0.062
C 2.768 1.811 -0.363
N -1.463 -4.365 2.875
H 1.828 3.678 0.226
H -2.893 3.184 -0.566
H 0.209 -0.263 -4.065
C -2.512 -3.488 2.755
H 0.451 -4.575 1.949
C 1.085 -0.098 -0.256
C 1.669 2.879 -0.499
C 0.436 0.978 -2.454
H -3.402 -3.587 3.350
H -0.087 1.825 -2.911
H 4.238 0.037 1.185
C 0.279 2.292 -0.269
C -2.175 -2.574 1.787
C -0.869 -2.898 1.312
H 1.717 3.345 -1.486
H 0.143 2.094 0.798
H 1.465 -0.757 -1.048
C -2.211 1.367 -1.154
N 0.102 -0.305 -3.062
H 3.113 1.483 -1.346
H 0.971 -1.048 1.545
C 0.134 0.929 -0.951
H 1.956 0.925 1.401
H -1.438 -5.151 3.494
N -2.958 -1.525 1.251
C 2.289 0.588 0.412
H -3.899 -1.591 1.618
H -0.802 -1.946 -0.577
H 3.643 2.231 0.136
H -0.862 -0.535 -2.861
O -1.209 0.453 -0.771
C -0.837 3.248 -0.662
C -0.128 -2.160 0.252
H 3.839 -0.694 -0.371
H 1.502 1.155 -2.594
H 0.685 -2.788 -0.141
N -2.101 2.583 -0.383
H -0.732 3.541 -1.718
C -0.461 -4.006 2.013
O -2.510 -0.254 1.778
N 0.372 -0.876 0.748
H -1.815 -0.009 1.147
H 3.106 -1.311 1.107
H -2.144 1.551 -2.240
SMILES: C[C@H]1CC[C@H]2CNCO[C@]2(CN)[C@@H]1NCc1c[nH]cc1NO

49
C15H27N5O2
H 1.260 -2.399 -0.688
O 0.898 2.818 1.743
N -1.889 0.063 -3.590
C 0.748 0.040 3.035
H -1.119 -0.912 2.685
C -0.394 0.394 -1.211
C 2.785 0.770 3.707
C 0.291 1.777 -1.262
H 3.520 -1.187 4.011
H -1.884 2.022 -2.770
C -0.160 -0.250 0.167
H 0.368 -2.517 -2.988
C -0.670 0.079 2.568
H -2.231 -3.076 0.417
H -3.356 1.059 -2.503
H -0.161 -0.689 -4.486
H 1.316 -2.103 3.259
N -0.778 0.600 1.196
H -2.514 -1.731 -0.698
H 2.220 2.399 -1.467
H 1.868 1.887 0.024
C -0.552 -1.736 0.254
H 0.160 2.224 1.480
N 1.718 1.686 -0.958
O -1.820 0.574 -1.310
C -2.053 -2.013 0.244
H -2.310 0.322 -4.473
H -0.159 -2.097 1.209
C 0.130 -0.486 -2.365
C -0.434 0.013 -3.698
H -2.566 -1.462 1.033
H -0.006 0.989 -3.963
C 1.534 -1.051 3.314
N 2.757 -0.601 3.733
C 1.547 1.193 3.288
H 1.723 3.178 3.461
C 0.182 -2.502 -0.843
H 1.215 -0.351 -2.367
C -0.184 -1.973 -2.218
H -0.052 -3.567 -0.770
H 3.662 1.323 3.995
H 0.185 2.186 -2.264
N 1.034 2.502 3.157
H 0.922 -0.214 0.329
H -1.243 -2.134 -2.418
H -0.254 2.446 -0.592
C -2.271 1.012 -2.568
H -1.756 0.722 0.958
H -1.228 0.769 3.204
SMILES: C[C@H]1CC[C@H]2CNCO[C@@]2(CN)[C@H]1NCc1c[nH]cc1NO